Calculated reaction enthalpies from bond strengths (gas phase, 298.15 K, bond dissociation enthalpies in kJ/mol, from a machine-learned potential, ±3 kJ/mol)

N#Cc1ccc(CC(=O)c2nnsn2)cc1 + chlorine (ClCl) → N#Cc1ccc(CC(=O)c2nnsn2)c(Cl)c1 + hydrogen chloride (Cl): ΔH -116.2 kJ/mol
  broken: C-H in N#Cc1ccc(CC(=O)c2nnsn2)cc1 477.0, Cl-Cl in chlorine (ClCl) 242.0
  formed: C-Cl in N#Cc1ccc(CC(=O)c2nnsn2)c(Cl)c1 404.1, H-Cl in hydrogen chloride (Cl) 431.1

N#Cc1ccc2cnnc(C(F)(F)F)c2c1 + chlorine (ClCl) → hydrogen chloride (Cl) + N#Cc1cc(Cl)c2cnnc(C(F)(F)F)c2c1: ΔH -111.5 kJ/mol
  broken: H-C in N#Cc1ccc2cnnc(C(F)(F)F)c2c1 480.1, Cl-Cl in chlorine (ClCl) 242.0
  formed: H-Cl in hydrogen chloride (Cl) 431.1, C-Cl in N#Cc1cc(Cl)c2cnnc(C(F)(F)F)c2c1 402.5